Bond dissociation enthalpy by substituent (computed, isolated molecules, 298.15 K, ±0.02 eV):

| substituent | molecule | product | bond dissociation enthalpy (eV) |
| --- | --- | --- | --- |
| cyano | N#CCC(=S)OCCl | N#CCC([O])=S + [CH2]Cl | 2.621 |
| mercapto | S=C(CS)OCCl | [O]C(=S)CS + [CH2]Cl | 2.665 |
| 4-chlorophenyl | S=C(Cc1ccc(Cl)cc1)OCCl | [O]C(=S)Cc1ccc(Cl)cc1 + [CH2]Cl | 2.648 |
| dihydroxyboryl | OB(O)CC(=S)OCCl | [O]C(=S)CB(O)O + [CH2]Cl | 2.585 |
| propynyl | CC#CCC(=S)OCCl | CC#CCC([O])=S + [CH2]Cl | 2.519 |
| H | CC(=S)OCCl | CC([O])=S + [CH2]Cl | 2.626 |

| substituent | molecule | product | bond dissociation enthalpy (eV) |
| --- | --- | --- | --- |
| ethyl | CCc1cccnc1CN | CCc1[c]ccnc1CN + [H] | 4.827 |
| nitro | NCc1ncccc1[N+](=O)[O-] | NCc1ncc[c]c1[N+](=O)[O-] + [H] | 4.980 |
| aminomethyl | NCc1cccnc1CN | NCc1[c]ccnc1CN + [H] | 4.846 |
| tert-butyl | CC(C)(C)c1cccnc1CN | CC(C)(C)c1[c]ccnc1CN + [H] | 4.747 |
| acetoxy | CC(=O)Oc1cccnc1CN | CC(=O)Oc1[c]ccnc1CN + [H] | 4.938 |
| amino | NCc1ncccc1N | NCc1ncc[c]c1N + [H] | 4.876 |
| hydroxymethyl | NCc1ncccc1CO | NCc1ncc[c]c1CO + [H] | 4.867 |
| methoxycarbonyl | COC(=O)c1cccnc1CN | COC(=O)c1[c]ccnc1CN + [H] | 4.887 |
| benzyl | NCc1ncccc1Cc1ccccc1 | NCc1ncc[c]c1Cc1ccccc1 + [H] | 4.841 |
| cyclopropyl | NCc1ncccc1C1CC1 | NCc1ncc[c]c1C1CC1 + [H] | 4.836 |
| acetyl | CC(=O)c1cccnc1CN | CC(=O)c1[c]ccnc1CN + [H] | 4.796 |
| methyl | Cc1cccnc1CN | Cc1[c]ccnc1CN + [H] | 4.848 |
| dimethylamino | CN(C)c1cccnc1CN | CN(C)c1[c]ccnc1CN + [H] | 4.831 |
| H | 2-aminomethylpyridine, NCc1ccccn1 | NCc1c[c]ccn1 + [H] | 4.835 |
| trifluoromethyl | NCc1ncccc1C(F)(F)F | NCc1ncc[c]c1C(F)(F)F + [H] | 4.912 |
| phenyl | NCc1ncccc1-c1ccccc1 | NCc1ncc[c]c1-c1ccccc1 + [H] | 4.844 |
| carbamoyl | NCc1ncccc1C(N)=O | NCc1ncc[c]c1C(N)=O + [H] | 4.944 |
| chloro | NCc1ncccc1Cl | NCc1ncc[c]c1Cl + [H] | 4.932 |
| mercapto | NCc1ncccc1S | NCc1ncc[c]c1S + [H] | 4.889 |
| formyl | NCc1ncccc1C=O | NCc1ncc[c]c1C=O + [H] | 4.874 |
| methoxy | COc1cccnc1CN | COc1[c]ccnc1CN + [H] | 4.851 |
| carboxy | NCc1ncccc1C(=O)O | NCc1ncc[c]c1C(=O)O + [H] | 4.966 |
| methylsulfonyl | CS(=O)(=O)c1cccnc1CN | CS(=O)(=O)c1[c]ccnc1CN + [H] | 4.955 |
| ethynyl | C#Cc1cccnc1CN | C#Cc1[c]ccnc1CN + [H] | 4.908 |
| bromo | NCc1ncccc1Br | NCc1ncc[c]c1Br + [H] | 4.911 |
| fluoro | NCc1ncccc1F | NCc1ncc[c]c1F + [H] | 4.967 |
| hydroxy | NCc1ncccc1O | NCc1ncc[c]c1O + [H] | 4.947 |
| cyano | N#Cc1cccnc1CN | N#Cc1[c]ccnc1CN + [H] | 4.929 |
| acetamido | CC(=O)Nc1cccnc1CN | CC(=O)Nc1[c]ccnc1CN + [H] | 4.893 |
| methylthio | CSc1cccnc1CN | CSc1[c]ccnc1CN + [H] | 4.822 |
| vinyl | C=Cc1cccnc1CN | C=Cc1[c]ccnc1CN + [H] | 4.841 |
| isopropyl | CC(C)c1cccnc1CN | CC(C)c1[c]ccnc1CN + [H] | 4.817 |